**Geometry (computed, gas phase, Å, at the energy minimum)**

CS[C@@H]1C[C@@H](S[C@@]2(S(C)(=O)=O)CO2)[C@@H]2NCNC[C@@H]2S1, C11H20N2O3S4:

Rotational constants (GHz): 0.361, 0.222, 0.176

40
C11H20N2O3S4
H 0.05 4.29 -1.53
C 0.57 -0.26 -0.86
C 0.85 -1.93 1.74
H -3.26 1.25 1.29
H 2.56 -1.71 2.78
C 1.72 2.01 -0.97
N 1.47 -2.22 0.45
C 2.10 0.08 1.94
H -3.80 -2.67 -0.94
H 2.06 2.78 -1.67
H 0.61 -2.88 2.22
S 0.71 2.86 0.29
C -0.48 3.70 -0.78
N 1.72 -1.16 2.60
C 2.70 -0.15 0.55
H -1.51 0.96 1.03
H -0.04 0.09 -0.03
H 2.37 -1.35 -1.20
C -1.95 -1.49 -0.91
C -2.50 0.51 1.02
S -0.47 -1.37 -1.86
S 3.25 1.37 -0.26
H 2.82 0.62 2.56
C 1.79 -1.03 -0.33
H -1.16 3.00 -1.25
C -2.73 -2.73 -1.00
H -2.28 -3.56 -1.54
H -0.09 -1.36 1.65
H 3.63 -0.71 0.68
H 1.21 0.71 1.87
S -2.94 0.02 -0.62
O -4.31 -0.39 -0.60
H 0.87 -2.83 -0.09
O -2.49 1.02 -1.54
C 0.95 0.94 -1.73
O -2.03 -2.37 0.20
H -2.57 -0.36 1.68
H 1.58 0.59 -2.56
H -1.04 4.37 -0.14
H 0.05 1.36 -2.16

CS[C@@H]1C[C@@H](S[C@@]2(S(C)(=O)=O)CO2)[C@@H]2NCNC[C@H]2S1, C11H20N2O3S4:

Rotational constants (GHz): 0.329, 0.185, 0.135

40
C11H20N2O3S4
H -0.74 0.66 2.50
H -1.85 0.47 -3.80
H -3.69 -1.04 3.61
H -1.56 -2.19 3.13
H 2.74 -0.92 -2.05
H 2.94 1.02 3.06
S 3.55 -0.49 1.31
S 0.96 -1.06 2.64
S -0.22 -0.96 -1.65
S 0.24 1.49 -3.42
H 1.00 1.30 1.07
O 1.26 2.04 -4.26
H 1.73 0.83 -0.45
C -0.28 0.10 -0.16
C -1.68 -1.11 3.25
H 3.31 1.90 1.56
H -1.50 1.84 -4.90
C -1.13 -0.69 0.86
C 0.85 -0.06 -2.75
C 3.59 1.07 2.20
H 4.62 1.21 2.53
H 2.93 0.54 -3.19
H -4.42 -0.78 1.40
H -3.28 -2.14 1.44
C -1.10 0.95 -4.43
N -2.54 -0.41 0.61
N -3.03 -0.66 2.95
C -0.71 -0.41 2.30
C 1.78 -0.70 1.06
O -0.28 2.26 -2.32
H -0.99 -1.77 0.70
O 1.44 -0.87 -3.74
C 2.31 -0.25 -2.78
H -1.44 -0.86 4.29
C -3.39 -1.05 1.59
H -0.81 1.01 -0.43
H -0.71 0.26 -5.18
H 1.72 -1.59 0.42
C 1.10 0.47 0.37
H -2.69 0.60 0.68

CS[C@@H]1C[C@@H](S[C@@]2(S(C)(=O)=O)CO2)[C@H]2NCNC[C@@H]2S1, C11H20N2O3S4:

Rotational constants (GHz): 0.336, 0.167, 0.127

40
C11H20N2O3S4
H 0.92 -0.56 4.55
H 1.13 3.31 -2.62
H -1.92 -0.40 1.67
H -0.19 -0.14 5.87
H 1.91 -0.52 -2.27
N -0.26 3.87 -1.19
C 0.03 0.01 4.82
H -1.47 -5.20 -1.88
C -0.93 -4.38 -1.42
C -0.65 3.57 0.18
H 0.16 1.28 -1.96
H -1.58 4.08 0.41
S -1.43 -0.56 3.93
N 0.87 1.68 -1.36
H 1.44 -0.56 -0.07
O -1.87 -2.64 -3.13
H 1.06 -0.12 2.29
C 1.56 -1.52 -2.49
C 0.24 -0.52 1.70
S -0.77 -0.93 -0.85
H 0.03 -4.71 -1.04
H 1.87 -1.99 -3.41
C -1.08 0.00 2.25
H -1.02 3.66 -1.82
H 1.32 1.76 0.66
S -1.17 1.82 2.19
H 0.25 -1.61 1.79
C 0.93 3.12 -1.57
C 0.48 -0.14 0.24
H 0.20 1.07 4.64
H 1.77 3.51 -0.99
H 0.12 3.98 0.85
O 0.24 -3.83 -3.68
C 0.30 -1.94 -1.87
C 0.52 1.37 0.02
H -1.60 1.67 -0.16
O 1.52 -2.42 -1.35
S -0.63 -3.22 -2.72
C -0.78 2.07 0.44
H -1.52 -3.90 -0.65

CS[C@@H]1C[C@@H]([N+](=O)[O-])C[C@H]1S(C)(=O)=O, C7H13NO4S2:

Rotational constants (GHz): 0.679, 0.439, 0.308

27
C7H13NO4S2
H -3.23 -0.95 -0.54
C -2.50 -1.69 -0.87
C -0.56 1.24 3.11
H -0.72 1.02 -1.89
H -2.91 -2.69 -0.79
S 0.73 1.68 1.93
H 1.31 2.02 -1.00
S -1.12 -1.64 0.22
H 0.06 -0.56 -1.96
C -0.48 0.02 0.06
H -2.17 -1.50 -1.89
N 2.17 0.83 -2.44
C 1.95 0.20 -0.01
O -1.60 -1.78 1.56
O 3.36 0.59 -2.32
H 2.83 0.67 0.41
C 1.36 0.95 -1.19
H 0.86 -0.68 1.66
O -0.12 -2.55 -0.28
H -0.72 2.11 3.74
O 1.59 1.01 -3.50
H -0.24 0.40 3.72
H 2.20 -0.82 -0.32
C -0.03 0.35 -1.38
H -1.28 0.67 0.41
H -1.49 0.98 2.60
C 0.77 0.15 0.97

CS[C@@H]1C[C@H]([N+](=O)[O-])C[C@@H]1S(C)(=O)=O, C7H13NO4S2:

Rotational constants (GHz): 0.913, 0.428, 0.359

27
C7H13NO4S2
O -2.68 1.66 -1.82
S -2.00 1.41 -0.58
N 2.75 0.35 -0.63
H 1.32 -0.36 3.60
C 1.13 -0.84 2.65
H -3.93 1.37 0.69
H 2.07 -1.15 2.21
C 0.93 -1.38 -0.44
C -0.24 -0.69 0.26
H -1.32 -0.55 -1.58
H -0.97 -1.40 0.64
O 3.41 -0.33 0.13
O 3.02 1.49 -0.96
H -3.54 -0.26 0.06
H -2.62 0.42 1.46
H 2.00 -0.70 -2.22
S 0.30 0.39 1.62
H 0.29 0.88 -2.67
O -1.36 2.49 0.11
H 0.70 1.69 -1.16
C 0.45 0.73 -1.60
C 1.56 -0.29 -1.31
C -0.79 0.13 -0.91
C -3.14 0.64 0.53
H 0.53 -2.16 -1.10
H 0.48 -1.70 2.82
H 1.65 -1.85 0.22

CS[C@@H]1C[C@H]([N+](=O)[O-])c2ncsc2S1, C7H8N2O2S3:

Rotational constants (GHz): 0.646, 0.422, 0.281

22
C7H8N2O2S3
C 0.98 -0.85 -0.41
N -0.24 -2.99 -0.15
H 1.67 1.18 -0.56
H -0.74 4.49 0.31
S -2.18 -2.43 1.42
H -0.09 3.33 -0.85
H 1.12 0.63 1.87
O 2.22 -1.44 -2.30
C -0.14 -1.66 0.15
O 0.11 -1.01 -2.57
C -1.10 -1.17 0.99
H 1.94 -1.16 0.00
C 0.76 0.65 -0.27
H -1.56 -4.55 0.33
C -0.58 3.43 0.11
N 1.11 -1.14 -1.89
C -1.27 -3.52 0.43
H -1.55 2.93 0.10
S 0.45 2.82 1.45
H -0.04 0.95 -0.94
S -1.26 0.45 1.62
C 0.40 1.05 1.16